Computed conformers (gas phase, atoms numbered as in the SMILES, hydrogens last, ±0.4 kJ/mol):

CC#C[C@@H]1CC[C@@H](CC(C)=O)C1=O

conformer  shape                                relative energy (kJ/mol)
1          C6-C7-C8-C9 65°; C7-C8-C9-C10 -176°  0.00
2          C6-C7-C8-C9 66°; C7-C8-C9-C10 178°   0.18
3          C6-C7-C8-C9 -72°; C7-C8-C9-C10 174°  3.38
4          C6-C7-C8-C9 -74°; C7-C8-C9-C10 178°  3.40

CC#C[C@@H]1CC[C@H](CC(C)=O)C1=O

conformer  shape                                relative energy (kJ/mol)
1          C6-C7-C8-C9 73°; C7-C8-C9-C10 -174°  0.00
2          C6-C7-C8-C9 74°; C7-C8-C9-C10 -175°  0.07
3          C6-C7-C8-C9 71°; C7-C8-C9-C10 -174°  0.09
4          C6-C7-C8-C9 72°; C7-C8-C9-C10 -176°  0.13
5          C6-C7-C8-C9 167°; C7-C8-C9-C10 133°  3.33

CC#C[C@@H]1CC[C@@H](F)C1=O

conformer  shape                    relative energy (kJ/mol)
1          differs in other angles  0.00
2          differs in other angles  1.24

CC#C[C@@H]1CC[C@H](F)C1=O

conformer  shape                    relative energy (kJ/mol)
1          differs in other angles  0.00
2          differs in other angles  0.24

CC#C[C@@H]1CC[C@@H](S(C)(=O)=O)C1=O

conformer  shape              relative energy (kJ/mol)
1          C6-C7-S8-C9 -177°  0.00
2          C6-C7-S8-C9 -176°  0.13
3          C6-C7-S8-C9 83°    17.27
4          C6-C7-S8-C9 -69°   19.59

CC#C[C@@H]1CC[C@H](S(C)(=O)=O)C1=O

conformer  shape             relative energy (kJ/mol)
1          C6-C7-S8-C9 179°  0.00
2          C6-C7-S8-C9 177°  1.61
3          C6-C7-S8-C9 -82°  10.56
4          C6-C7-S8-C9 60°   18.81
5          C6-C7-S8-C9 71°   19.81